# Calculated bond lengths and angles (gas phase, atoms numbered as in the SMILES, hydrogens last)

## CC(=O)N[C@H]1CCC(=O)[C@H](C(C)=O)C1

bond,length (Å)
C1-C2,1.507
C2=O3,1.222
C2-N4,1.357
N4-C5,1.449
C5-C6,1.520
C6-C7,1.532
C7-C8,1.512
C8=O9,1.210
C8-C10,1.520
C10-C11,1.528
C11-C12,1.504
C11=O13,1.212
C10-C14,1.534
C14-C5,1.526

angle,value (degrees)
C1-C2-O3,122.2
C1-C2-N4,116.2
O3-C2-N4,121.6
C2-N4-C5,120.9
N4-C5-C6,110.5
N4-C5-C14,111.4
C6-C5-C14,110.2
C5-C6-C7,110.8
C6-C7-C8,112.0
C7-C8-O9,122.7
C7-C8-C10,115.6
O9-C8-C10,121.6
C8-C10-C11,111.1
C8-C10-C14,109.4

## CC(=O)N[C@H]1CCC(=O)[C@@H](C(C)=O)C1

bond,length (Å)
C1-C2,1.508
C2=O3,1.220
C2-N4,1.359
N4-C5,1.450
C5-C6,1.525
C6-C7,1.530
C7-C8,1.508
C8=O9,1.210
C8-C10,1.528
C10-C11,1.523
C11-C12,1.502
C11=O13,1.210
C10-C14,1.530
C14-C5,1.520

angle,value (degrees)
C1-C2-O3,122.2
C1-C2-N4,115.9
O3-C2-N4,121.9
C2-N4-C5,121.3
N4-C5-C6,111.6
N4-C5-C14,109.4
C6-C5-C14,110.9
C5-C6-C7,110.6
C6-C7-C8,110.5
C7-C8-O9,123.0
C7-C8-C10,114.5
O9-C8-C10,122.4
C8-C10-C11,111.2
C8-C10-C14,109.9